Heats of reaction (calculated, gas phase, 298.15 K, machine-learned potential, ±0.6 kcal/mol)

reaction: ΔH (kcal/mol)
O=C1CCC(Br)CC1Cl + Cl (hydrogen chloride) ⇌ O=C1CCC(Cl)CC1Cl + Br (hydrogen bromide): 1.9
O=C1CCC(Br)CC1Cl ⇌ O=C1CC=CCC1Cl + Br (hydrogen bromide): 16.7
O=C1CCC(Br)CC1Cl + O (water) ⇌ O=C1CCC(Br)CC1O + Cl (hydrogen chloride): 0.2
O=C1CCC(Br)CC1Cl ⇌ O=C1C=CC(Br)CC1 + Cl (hydrogen chloride): 10.1
O=C1CCC(Br)CC1Cl + C#N (hydrogen cyanide) ⇌ N#CC1(O)CCC(Br)CC1Cl: -15.2
O=C1CCC(Br)CC1Cl + ClCl (chlorine) ⇌ O=C1CC(Cl)C(Br)CC1Cl + Cl (hydrogen chloride): -28.6
O=C1CCC(Br)CC1Cl + [H][H] (hydrogen) ⇌ OC1CCC(Br)CC1Cl: -20.1
O=C1CCC(Br)CC1Cl + O (water) ⇌ OC1(O)CCC(Br)CC1Cl: -10.9
O=C1CCC(Br)CC1O ⇌ O=C1CC=CCC1O + Br (hydrogen bromide): 17.0
O=C1CCC(Br)CC1O + CN (methylamine) ⇌ CN=C1CCC(Br)CC1O + O (water): -1.9
O=C1CCC(Br)CC1O + ClCl (chlorine) ⇌ O=C1CC(Cl)C(Br)CC1O + Cl (hydrogen chloride): -29.2
O=C1CCC(Br)CC1O ⇌ O=C1C=CC(Br)CC1 + O (water): 9.9
O=C1CCC(Br)CC1O + CO (methanol) ⇌ COC1(O)CCC(Br)CC1O: -11.8
O=C1CCC(Br)CC1O + ClCl (chlorine) ⇌ O=C1C(O)CC(Br)CC1Cl + Cl (hydrogen chloride): -26.3
O=C1CCC(Br)CC1O + NO (hydroxylamine) ⇌ ON=C1CCC(Br)CC1O + O (water): -9.4
O=C1CCC(Br)CC1O + [H][H] (hydrogen) ⇌ OC1CCC(Br)CC1O: -15.5